## Calculated reaction enthalpies from bond strengths (isolated molecules, 298.15 K, bond dissociation enthalpies in kJ/mol, from a machine-learned potential, ±2 kJ/mol)

CCCNC(=O)OCC(=O)OC + hydrogen ([H][H]) -> CCCN + COC(=O)COC=O; broken N-C in CCCNC(=O)OCC(=O)OC 434.9, H-H in hydrogen ([H][H]) 435.4; formed N-H in CCCN 415.7, C-H in COC(=O)COC=O 419.6; ΔH 870.3 - 835.3 = 35.0 kJ/mol

Cc1ccc(-c2c[nH]c(=O)nc2N)cc1 + water (O) -> Nc1nc(=O)[nH]cc1O + toluene (Cc1ccccc1); broken C-C in Cc1ccc(-c2c[nH]c(=O)nc2N)cc1 509.6, O-H in water (O) 496.4; formed C-O in Nc1nc(=O)[nH]cc1O 459.5, C-H in toluene (Cc1ccccc1) 472.4; ΔH 1006.0 - 931.9 = 74.1 kJ/mol